Reaction thermochemistry (calculated, isolated molecules, 298.15 K, ±2 kJ/mol)

reaction: type; ΔH (kJ/mol)
C=C=CC(=O)OC + O → C=C(O)CC(=O)OC: addition of water to the C=C bond; -112.7
C=C=CC(=O)OC + BrBr → C=C(Br)C(Br)C(=O)OC: addition of bromine to the C=C bond; -131.0
C=C=CC(=O)OC + [H][H] → CC=CC(=O)OC: hydrogenation of the C=C bond; -180.6
C=C=CC(=O)OC + [H][H] → C=CCC(=O)OC: hydrogenation of the C=C bond; -162.0
C=C=CC(C)(C)C + Br → CC(Br)=CC(C)(C)C: addition of hydrogen bromide to the C=C bond; -109.1
C=C=CC(C)(C)C + Cl → CC(Cl)=CC(C)(C)C: addition of hydrogen chloride to the C=C bond; -106.2
C=C=CC(C)(C)C + ClCl → C=C=CC(C)(C)CCl + Cl: chlorination of a saturated carbon; -119.0
C=C=CC(C)(C)C + [H][H] → CC=CC(C)(C)C: hydrogenation of the C=C bond; -168.9